Calculated reaction thermochemistry (isolated molecules, 298.15 K, from a machine-learned potential, ±2 kJ/mol):

reaction	type	heat of reaction (kJ/mol)	Gibbs energy of reaction (kJ/mol)
C=NCC(=O)O + hydrogen, [H][H] = CNCC(=O)O	hydrogenation of the C=N bond	-105.2	-68.3
C=NCC(C)(C)C + methane, C = C=NC + neopentane, CC(C)(C)C	exchange of groups with methane	17.4	15.6
C=NCC(F)(F)F + methane, C = C=NC + CC(F)(F)F	exchange of groups with methane	-0.6	-5.3
C=NCC(F)F + methane, C = C=NCC + FCF	exchange of groups with methane	33.3	26.6
C=NCC1CC1 + hydrogen, [H][H] = C=NCCCC	opening of the three-membered ring with hydrogen	-152.6	-120.5
C=NCC1CCC1 + methane, C = C=NC + methylcyclobutane, CC1CCC1	exchange of groups with methane	18.5	11.0
C=NCCC + chlorine, ClCl = C=NCCCCl + hydrogen chloride, Cl	chlorination of a saturated carbon	-123.9	-121.3
C=NCCC(C)=O + water, O = C=NCCC(C)(O)O	hydration of the carbonyl group	-32.7	19.9